# Acidities (calculated, isolated molecules, 298.15 K, ±0.02 eV)

## CC(=O)NC1CC(Cl)C(=O)O1

| ion formed | atom | deprotonation enthalpy (eV) |
| --- | --- | --- |
| CC(=O)[N-]C1CC(Cl)C(=O)O1 | N | 14.711 |
| CC(=O)NC1C[C-](Cl)C(=O)O1 | C | 15.223 |
| [CH2-]C(=O)NC1CC(Cl)C(=O)O1 | C | 15.548 |

## CC(=O)NC1CC(Cl)OC1=O

| ion formed | atom | deprotonation enthalpy (eV) |
| --- | --- | --- |
| CC(=O)[N-]C1CC(Cl)OC1=O | N | 14.932 |
| CC(=O)N[C-]1CC(Cl)OC1=O | C | 15.061 |
| [CH2-]C(=O)NC1CC(Cl)OC1=O | C | 15.797 |

## CC(=O)NC1CC(F)C(=O)O1

| ion formed | atom | deprotonation enthalpy (eV) |
| --- | --- | --- |
| CC(=O)[N-]C1CC(F)C(=O)O1 | N | 14.731 |
| CC(=O)NC1C[C-](F)C(=O)O1 | C | 15.602 |
| [CH2-]C(=O)NC1CC(F)C(=O)O1 | C | 15.723 |

## CC(=O)NC1CC(N(C)C)OC1=O

| ion formed | atom | deprotonation enthalpy (eV) |
| --- | --- | --- |
| CC(=O)[N-]C1CC(N(C)C)OC1=O | N | 15.183 |
| CC(=O)N[C-]1CC(N(C)C)OC1=O | C | 15.504 |
| [CH2-]C(=O)NC1CC(N(C)C)OC1=O | C | 16.002 |